Geometry of O=[N+]([O-])[C@@H]1C=CC2=CC=C[C@H]21, C8H7NO2 (computed, gas phase, Å, at the energy minimum)

18
O=[N+]([O-])[C@@H]1C=CC2=CC=C[C@H]21 C8H7NO2
O -1.8034 -2.4709 -0.3981
C 1.4614 0.1222 -1.1571
H 0.6268 -1.2716 1.2195
H 0.7296 3.1539 0.0423
C 1.7399 1.4403 -1.0429
C -1.3313 -0.3199 1.3173
C -0.2586 1.2145 0.0253
H 2.0393 -0.6083 -1.7000
C -0.2355 -1.0649 0.5908
H -1.9075 1.7532 1.4725
C -1.2962 0.9911 1.0154
C 0.1056 -0.1173 -0.5737
H -1.9895 -0.8005 2.0245
N -0.6859 -2.4037 0.0892
C 0.6866 2.1265 -0.2834
H 2.6163 1.9304 -1.4394
O 0.1060 -3.3297 0.1770
H -0.6035 -0.3452 -1.3791

Rotational constants (GHz): 2.260, 0.915, 0.716